Computed geometry (isolated molecules, Å, at the energy minimum)

CO[C@H](CC=O)Cc1ccc(C)cc1, C12H16O2:

30
CO[C@H](CC=O)Cc1ccc(C)cc1 C12H16O2
H -1.7060 1.9882 -0.1888
H -2.0002 -0.1254 -1.2426
H -0.1157 -4.0516 -0.8819
H 2.9171 4.3975 -0.1847
H -1.5832 -4.3914 -1.8269
H 1.9115 4.6287 1.2418
H -1.1597 -0.3578 1.5525
C -1.2400 -2.3579 2.2166
C -1.5354 -1.3141 1.1747
C -0.0898 0.6750 -0.6920
C -0.9171 -3.6078 -1.4776
H 1.7475 -0.3676 -1.0797
C -0.6305 1.8640 -0.2110
C 1.3009 0.5468 -0.7087
C 1.5763 2.7694 0.2167
C -0.9669 -0.4606 -1.1395
H -0.2544 3.8118 0.6038
O -0.4317 -3.2443 2.0835
C -0.9346 -1.6455 -0.1725
C 2.4688 3.8896 0.6699
O -1.6895 -2.7274 -0.6914
C 2.1185 1.5748 -0.2612
H -2.6198 -1.2109 1.0813
H -0.4823 -3.1032 -2.3455
H -0.6439 -0.8160 -2.1198
H 0.1016 -1.9664 -0.0228
H 3.1938 1.4495 -0.2819
H -1.8067 -2.2613 3.1598
C 0.1905 2.8963 0.2352
H 3.2810 3.5174 1.2925

Rotational constants (GHz): 1.301, 0.334, 0.313

COC[C@H](C)CC=O, C6H12O2:

20
COC[C@H](C)CC=O C6H12O2
C 0.3392 -1.5314 1.9888
C -2.0451 -0.2171 -1.8169
H 2.6321 1.2640 0.0740
H 2.1418 -0.8893 1.1448
H -1.0403 1.6112 -0.2816
C -0.7574 0.5778 -0.0442
H -1.4846 0.1833 0.6719
O -0.7687 -0.2024 -1.2244
C 0.6408 0.5560 0.5501
H 0.5861 1.1143 1.4874
O -0.4842 -0.9909 2.6884
H 0.9957 -1.5025 -0.0182
H -2.7923 -0.6328 -1.1340
C 1.0823 -0.8666 0.8669
C 1.6424 1.2285 -0.3811
H 1.7164 0.6844 -1.3217
H -1.9865 -0.8384 -2.7061
H -2.3588 0.7916 -2.1029
H 1.3375 2.2505 -0.6061
H 0.6035 -2.5902 2.1647

Rotational constants (GHz): 2.507, 1.426, 1.067